# Heats of reaction, computed (gas phase, 298.15 K, ±3 kJ/mol)

{"reaction": "COC1CC(C(C)(C)C)C(=O)O1 + ClCl → COC1CC(C(C)(C)CCl)C(=O)O1 + Cl", "heat_of_reaction_kj_per_mol": -122}
{"reaction": "COC1CC(C(C)(C)C)C(=O)O1 + ClCl → COC1(Cl)CC(C(C)(C)C)C(=O)O1 + Cl", "heat_of_reaction_kj_per_mol": -133}